Enthalpies of isomers of C11H13NO2 (calculated, isolated molecules, 298.15 K, machine-learned potential, ±1 kJ/mol)

isomer                             relative enthalpy (kJ/mol)
O=C(O)[C@@H]1CC[C@@H](c2ccncc2)C1  3
O=C(O)[C@@H]1CC[C@H](c2ccncc2)C1   0